Conformers (calculated, isolated molecules, atoms numbered as in the SMILES, hydrogens last, machine-learned potential, ±0.4 kJ/mol)

N=C(CC(=O)O)OCc1ccc(C(F)(F)F)cc1:

| conformer | shape | ΔE (kJ/mol) |
| --- | --- | --- |
| 1 | N1-C2-C3-C4 -2°; C2-C3-C4-O5 3°; C3-C4-O6-H22 -179°; N1-C2-O7-C8 -2°; C2-O7-C8-C9 -84°; hydrogen bond N1-H···O5 2.05 Å | 0.00 |
| 2 | N1-C2-C3-C4 0°; C2-C3-C4-O5 -1°; C3-C4-O6-H22 180°; N1-C2-O7-C8 0°; C2-O7-C8-C9 -180°; hydrogen bond N1-H···O5 2.06 Å | 2.18 |
| 3 | N1-C2-C3-C4 0°; C2-C3-C4-O5 0°; C3-C4-O6-H22 180°; N1-C2-O7-C8 0°; C2-O7-C8-C9 180°; hydrogen bond N1-H···O5 2.06 Å | 2.19 |
| 4 | N1-C2-C3-C4 -110°; C2-C3-C4-O5 4°; C3-C4-O6-H22 -179°; N1-C2-O7-C8 8°; C2-O7-C8-C9 161° | 4.87 |
| 5 | N1-C2-C3-C4 -109°; C2-C3-C4-O5 10°; C3-C4-O6-H22 -179°; N1-C2-O7-C8 7°; C2-O7-C8-C9 167° | 5.20 |

C=C(CO/C=C/CCl)c1ccc(C)cc1:

| conformer | shape | ΔE (kJ/mol) |
| --- | --- | --- |
| 1 | C1-C2-C3-O4 -125°; C2-C3-O4-C5 -176°; C3-O4-C5-C6 -2°; C5-C6-C7-Cl8 -112°; C1-C2-C9-C10 -153° | 0.00 |
| 2 | C1-C2-C3-O4 -140°; C2-C3-O4-C5 71°; C3-O4-C5-C6 1°; C5-C6-C7-Cl8 -112°; C1-C2-C9-C10 32° | 0.51 |
| 3 | C1-C2-C3-O4 102°; C2-C3-O4-C5 -180°; C3-O4-C5-C6 -1°; C5-C6-C7-Cl8 -113°; C1-C2-C9-C10 -153° | 0.66 |
| 4 | C1-C2-C3-O4 -3°; C2-C3-O4-C5 178°; C3-O4-C5-C6 -1°; C5-C6-C7-Cl8 -114°; C1-C2-C9-C10 -42° | 0.78 |
| 5 | C1-C2-C3-O4 -13°; C2-C3-O4-C5 -78°; C3-O4-C5-C6 4°; C5-C6-C7-Cl8 -112°; C1-C2-C9-C10 -146° | 1.43 |

C=C(CO/C=C\CCl)c1ccc(C)cc1:

| conformer | shape | ΔE (kJ/mol) |
| --- | --- | --- |
| 1 | C1-C2-C3-O4 133°; C2-C3-O4-C5 -62°; C3-O4-C5-C6 146°; C5-C6-C7-Cl8 -120°; C1-C2-C9-C10 -30° | 0.00 |
| 2 | C1-C2-C3-O4 132°; C2-C3-O4-C5 -64°; C3-O4-C5-C6 138°; C5-C6-C7-Cl8 114°; C1-C2-C9-C10 -35° | 2.28 |
| 3 | C1-C2-C3-O4 -132°; C2-C3-O4-C5 64°; C3-O4-C5-C6 -135°; C5-C6-C7-Cl8 -117°; C1-C2-C9-C10 -144° | 2.36 |
| 4 | C1-C2-C3-O4 -7°; C2-C3-O4-C5 -77°; C3-O4-C5-C6 164°; C5-C6-C7-Cl8 -105°; C1-C2-C9-C10 -147° | 3.72 |
| 5 | C1-C2-C3-O4 -104°; C2-C3-O4-C5 -167°; C3-O4-C5-C6 155°; C5-C6-C7-Cl8 -105°; C1-C2-C9-C10 155° | 5.67 |

CN(C)COC(=O)OCS(C)(=O)=O:

| conformer | shape | ΔE (kJ/mol) |
| --- | --- | --- |
| 1 | C1-N2-C4-O5 61°; N2-C4-O5-C6 96°; C4-O5-C6-O7 8°; O5-C6-O8-C9 175°; C6-O8-C9-S10 -74° | 0.00 |
| 2 | C1-N2-C4-O5 -65°; N2-C4-O5-C6 -176°; C4-O5-C6-O7 0°; O5-C6-O8-C9 -171°; C6-O8-C9-S10 100° | 4.26 |
| 3 | C1-N2-C4-O5 69°; N2-C4-O5-C6 -98°; C4-O5-C6-O7 170°; O5-C6-O8-C9 -179°; C6-O8-C9-S10 -93° | 11.15 |
| 4 | C1-N2-C4-O5 69°; N2-C4-O5-C6 -101°; C4-O5-C6-O7 172°; O5-C6-O8-C9 -179°; C6-O8-C9-S10 -83° | 12.00 |
| 5 | C1-N2-C4-O5 66°; N2-C4-O5-C6 -174°; C4-O5-C6-O7 174°; O5-C6-O8-C9 174°; C6-O8-C9-S10 -79° | 12.68 |

OCN1CC[C@H](Cl)[C@H]1O:

| conformer | shape | ΔE (kJ/mol) |
| --- | --- | --- |
| 1 | H10-O1-C2-N3 80°; O1-C2-N3-C4 -72°; C6-C8-O9-H19 153°; hydrogen bond O9-H···O1 2.06 Å | 0.00 |
| 2 | H10-O1-C2-N3 -178°; O1-C2-N3-C4 -70°; C6-C8-O9-H19 146°; hydrogen bond O9-H···O1 2.00 Å | 1.56 |
| 3 | H10-O1-C2-N3 -59°; O1-C2-N3-C4 75°; C6-C8-O9-H19 105° | 3.54 |
| 4 | H10-O1-C2-N3 -57°; O1-C2-N3-C4 -55°; C6-C8-O9-H19 -80°; hydrogen bond O1-H···O9 2.08 Å | 3.66 |
| 5 | H10-O1-C2-N3 60°; O1-C2-N3-C4 -162°; C6-C8-O9-H19 151° | 5.13 |

OCN1CC[C@H](Cl)[C@@H]1O:

| conformer | shape | ΔE (kJ/mol) |
| --- | --- | --- |
| 1 | H10-O1-C2-N3 54°; O1-C2-N3-C4 57°; C6-C8-O9-H19 57°; hydrogen bond O1-H···O9 2.09 Å | 0.00 |
| 2 | H10-O1-C2-N3 -86°; O1-C2-N3-C4 -61°; C6-C8-O9-H19 -58° | 9.95 |
| 3 | H10-O1-C2-N3 -173°; O1-C2-N3-C4 -62°; C6-C8-O9-H19 -59° | 11.34 |
| 4 | H10-O1-C2-N3 -53°; O1-C2-N3-C4 -71°; C6-C8-O9-H19 53° | 11.47 |
| 5 | H10-O1-C2-N3 57°; O1-C2-N3-C4 71°; C6-C8-O9-H19 -48° | 15.41 |